# Arch cut from table salt, Na16Cl16, computed

Root-mean-square spreads of the atoms along three axes (Å): as cut 6.2 × 2.9 × 1.3, relaxed 3.5 × 2.5 × 1.6

Energy released: 10.3 eV, ±2%


# Dumbbell cut from silver, Ag36

Root-mean-square spreads of the atoms along three axes (Å): as cut 7.4 × 1.7 × 1.6, relaxed 2.8 × 2.1 × 2.0

Energy released: 12.8 eV, error not measured

As cut (Å):
Ag -12.20 0.02 0.01
Ag -10.15 -1.98 0.02
Ag -10.14 -0.03 -2.03
Ag -10.15 -0.01 2.00
Ag -10.12 2.03 0.00
Ag -8.09 0.01 0.02
Ag -8.15 2.02 -2.02
Ag -8.12 2.04 2.02
Ag -8.10 4.07 0.00
Ag -6.08 2.02 0.04
Ag -4.05 0.01 -0.00
Ag -4.07 2.00 -2.02
Ag -2.03 2.02 0.00
Ag -0.02 -0.00 0.02
Ag -0.03 2.04 -2.03
Ag 2.05 2.07 0.01
Ag 4.05 0.02 0.02
Ag 4.06 1.98 -2.03
Ag 4.09 2.04 2.01
Ag 6.06 -2.01 -0.01
Ag 6.10 -0.03 -2.05
Ag 6.10 0.00 2.04
Ag 6.08 2.05 -0.01
Ag 6.10 4.04 -2.02
Ag 6.07 4.06 2.04
Ag 8.12 -2.00 -2.01
Ag 8.09 -2.00 2.04
Ag 8.12 0.00 -4.08
Ag 8.12 0.02 0.02
Ag 8.12 2.02 -2.05
Ag 8.14 2.04 2.06
Ag 8.11 4.05 0.02
Ag 10.13 -2.07 0.03
Ag 10.10 -0.07 -2.01
Ag 10.16 -0.01 2.00
Ag 10.14 2.02 0.03

Relaxed (Å):
Ag -4.04 -1.33 -0.43
Ag 0.34 -2.80 0.39
Ag -1.40 -1.00 -0.85
Ag -2.08 -1.71 1.65
Ag -3.19 0.82 1.01
Ag 0.46 -0.97 2.54
Ag -3.08 0.99 -1.77
Ag -1.77 0.42 3.42
Ag -2.04 3.15 -0.30
Ag -0.47 1.33 1.14
Ag -0.30 1.39 -1.70
Ag -1.77 3.14 -3.10
Ag -2.17 3.03 2.51
Ag 0.40 2.24 3.54
Ag 0.33 4.11 -1.50
Ag 0.13 4.08 1.30
Ag 1.21 -0.33 -0.13
Ag 0.88 2.53 -3.95
Ag 2.58 3.67 2.49
Ag 0.59 -1.14 -2.77
Ag 2.44 0.93 -2.31
Ag 2.52 0.84 2.38
Ag 2.03 2.42 0.01
Ag 2.84 3.81 -2.56
Ag 3.55 4.61 -0.02
Ag 2.96 -1.98 -1.54
Ag 2.91 -1.92 1.42
Ag 3.00 -0.94 -4.18
Ag 3.88 0.25 -0.01
Ag 4.04 1.83 -4.21
Ag 4.76 2.43 1.37
Ag 4.88 2.45 -1.45
Ag 5.40 -1.98 -0.10
Ag 5.11 -0.23 -2.44
Ag 5.13 -0.33 2.28
Ag 6.54 0.66 -0.06


# Fish cut from diamond, C41H48, heated, 1.5 ps at each temperature

| temperature (K) | bonds left from before heating | pieces | outcome |
| --- | --- | --- | --- |
| 300 | 100% | 1 | holds its shape |
| 700 | 100% | 1 | holds its shape |
| 1100 | 100% | 1 | holds its shape |
| 1600 | 100% | 1 | holds its shape |
| 2200 | 100% | 1 | holds its shape |